## Reaction enthalpies from bond strengths, calculated (gas phase, 298.15 K, bond dissociation enthalpies in kcal/mol, from a machine-learned potential, ±0.5 kcal/mol)

CCc1ccc(O)cc1 + CCl (chloromethane) -> CO (methanol) + CCc1ccc(Cl)cc1: ΔH 5.8 kcal/mol
  broken: O-C in CCc1ccc(O)cc1 111.2, C-Cl in CCl (chloromethane) 83.6
  formed: O-C in CO (methanol) 91.8, C-Cl in CCc1ccc(Cl)cc1 97.2

CC(=O)C1CCOC1 + OO (hydrogen peroxide) -> CO (methanol) + O=C(O)C1CCOC1: ΔH -66.6 kcal/mol
  broken: C-C in CC(=O)C1CCOC1 84.7, O-O in OO (hydrogen peroxide) 50.1
  formed: C-O in CO (methanol) 91.8, C-O in O=C(O)C1CCOC1 109.6

CC(C)c1nc(F)cs1 + ClCl (chlorine) -> Cl (hydrogen chloride) + CC(C)(Cl)c1nc(F)cs1: ΔH -31.2 kcal/mol
  broken: H-C in CC(C)c1nc(F)cs1 81.8, Cl-Cl in ClCl (chlorine) 57.8
  formed: H-Cl in Cl (hydrogen chloride) 103.0, C-Cl in CC(C)(Cl)c1nc(F)cs1 67.8

CSC=CCS(C)(=O)=O + CCl (chloromethane) -> CSC (dimethyl sulfide) + CS(=O)(=O)CC=CCl: ΔH 1.6 kcal/mol
  broken: S-C in CSC=CCS(C)(=O)=O 86.8, C-Cl in CCl (chloromethane) 83.6
  formed: S-C in CSC (dimethyl sulfide) 72.8, C-Cl in CS(=O)(=O)CC=CCl 96.0